## Tautomeric equilibria, computed (isolated molecules, 298.15 K, ±0.5 kcal/mol)

tautomer A	tautomer B	ΔH (A to B) (kcal/mol)	ΔG (A to B) (kcal/mol)
C=C(O)NC1CCC(C(F)(F)F)C1	CC(=O)NC1CCC(C(F)(F)F)C1	-25.0	-25.8
CC(O)=NC1CCC(C(F)(F)F)C1	CC(=O)NC1CCC(C(F)(F)F)C1	-12.5	-12.6
CC(=O)NC1CCC(=CO)C1	CC(=O)NC1CCC(C=O)C1	-9.4	-8.7
C=C(O)NC1CCC(=CO)C1	CC(=O)NC1CCC(C=O)C1	-34.0	-34.3
C=C(O)NC1CCC(C=O)C1	CC(=O)NC1CCC(C=O)C1	-25.4	-26.0
CC(O)=NC1CCC(=CO)C1	CC(=O)NC1CCC(C=O)C1	-21.8	-21.5
CC(O)=NC1CCC(F)C1	CC(=O)NC1CCC(F)C1	-13.5	-13.7
C=C(O)NC1CCC(F)C1	CC(=O)NC1CCC(F)C1	-25.1	-26.2
CC(O)=NC1CCC(N)C1	CC(=O)NC1CCC(N)C1	-15.8	-15.7
C=C(O)NC1CCC(N)C1	CC(=O)NC1CCC(N)C1	-26.9	-27.8
C=C(O)NC1CCC(NC(=C)O)C1	CC(=O)NC1CCC(NC(C)=O)C1	-53.6	-54.1
C=C(O)NC1CCC(NC(C)=O)C1	CC(=O)NC1CCC(NC(C)=O)C1	-28.4	-27.8
CC(O)=NC1CCC(N=C(C)O)C1	CC(=O)NC1CCC(NC(C)=O)C1	-27.0	-27.8
CC(=O)OC1CCC(=C(C)O)C1	CC(=O)OC1CCC(C(C)=O)C1	-9.6	-9.2
C=C(O)C1CCC(OC(C)=O)C1	CC(=O)OC1CCC(C(C)=O)C1	-11.6	-12.4
C=C(O)OC1CCC(C(C)=O)C1	CC(=O)OC1CCC(C(C)=O)C1	-28.0	-27.8
C=C(O)OC1CCC(C(=C)O)C1	CC(=O)OC1CCC(C(C)=O)C1	-38.8	-39.4
CC(=O)OC1CCC(=C(N)O)C1	CC(=O)OC1CCC(C(N)=O)C1	-22.2	-21.7
CC(=O)OC1CCC(C(=N)O)C1	CC(=O)OC1CCC(C(N)=O)C1	-13.0	-12.8
C=C(O)OC1CCC(C(=N)O)C1	CC(=O)OC1CCC(C(N)=O)C1	-38.3	-39.3
C=C(O)OC1CCC(C(N)=O)C1	CC(=O)OC1CCC(C(N)=O)C1	-26.1	-26.9
C=C(O)OC1CCC(CO)C1	CC(=O)OC1CCC(CO)C1	-26.2	-26.1
C=C(O)OC1CCC(Cc2ccccc2)C1	CC(=O)OC1CCC(Cc2ccccc2)C1	-25.6	-26.4
C=C(O)OC1CCC(F)C1	CC(=O)OC1CCC(F)C1	-25.6	-26.5
C=C(O)OC1CCC(S(C)(=O)=O)C1	CC(=O)OC1CCC(S(C)(=O)=O)C1	-26.8	-27.1
CC(C)(C)C1CCC(C(=N)O)C1	CC(C)(C)C1CCC(C(N)=O)C1	-11.9	-12.5
CC(C)(C)C1CCC(=C(N)O)C1	CC(C)(C)C1CCC(C(N)=O)C1	-22.1	-22.1